# Acidities, computed (isolated molecules, 298.15 K, ±0.5 kcal/mol)

## NC(=O)COC(=O)OCC(N)=O

ion formed,atom,deprotonation enthalpy (kcal/mol)
[NH-]C(=O)COC(=O)OCC(N)=O,N,337.4
NC(=O)[CH-]OC(=O)OCC(N)=O,C,353.4

## CC(=O)NC(C)O

ion formed,atom,deprotonation enthalpy (kcal/mol)
CC(=O)[N-]C(C)O,N,352.6
CC(=O)NC(C)[O-],O,362.5
[CH2-]C(=O)NC(C)O,C,368.5

## NC(=O)CNc1ccccc1

ion formed,atom,deprotonation enthalpy (kcal/mol)
[NH-]C(=O)CNc1ccccc1,N,349.6
NC(=O)C[N-]c1ccccc1,N,352.4
NC(=O)[CH-]Nc1ccccc1,C,365.3

## CC=CC(=O)COC(C)=O

ion formed,atom,deprotonation enthalpy (kcal/mol)
CC=CC(=O)[CH-]OC(C)=O,C,354.0
[CH2-]C(=O)OCC(=O)C=CC,C,363.6